**Enthalpies of isomers (calculated, gas phase, 298.15 K)**

C6H11NO2 (±0.4 kcal/mol)

| isomer | enthalpy above the lowest of these (kcal/mol) |
| --- | --- |
| CN(C)/C=C/CC(=O)O | 0.0 |
| CC(=O)/C=C/N(C)CO | 8.0 |

C4H7F3O2S (±0.2 kcal/mol)

| isomer | enthalpy above the lowest of these (kcal/mol) |
| --- | --- |
| C[S@@](=O)C[C@@H](O)C(F)(F)F | 0.0 |
| C[S@@](=O)C[C@H](O)C(F)(F)F | 0.3 |

C14H16N2O (±0.7 kcal/mol)

| isomer | enthalpy above the lowest of these (kcal/mol) |
| --- | --- |
| C=C[C@@H](Oc1ccc(C)c(C)c1)c1ccn[nH]1 | 18.1 |
| COc1ccc(C[C@@H](N)c2ccncc2)cc1 | 0.0 |
| COc1ccc(-c2cc(C3CCC3)n[nH]2)cc1 | 22.6 |

C15H11N3O (±0.8 kcal/mol)

| isomer | enthalpy above the lowest of these (kcal/mol) |
| --- | --- |
| O=C(Nc1ccc2ccccc2c1)c1cnccn1 | 4.8 |
| c1ccc2c(Cc3cccc4ocnc34)[nH]nc2c1 | 24.2 |
| O=C(Nc1ccccn1)c1ccc2ncccc2c1 | 0.0 |
| O=C(Nc1ccc2ncncc2c1)c1ccccc1 | 3.5 |
| O=C(Cc1ccccc1)c1nnnc2ccccc12 | 56.2 |
| O=C(Cc1ccccn1)c1cccc2ncncc12 | 18.9 |
| N#Cc1nnccc1/C=C/CC(=O)c1ccccc1 | 62.9 |
| O=C(Nc1ccc2ccccc2c1)c1cncnc1 | 7.2 |

C9H15NO (±0.2 kcal/mol)

| isomer | enthalpy above the lowest of these (kcal/mol) |
| --- | --- |
| C=C[C@@H](N/C=C/C(=C)C)OC | 0.0 |
| C=C[C@@H](N/C=C\C(=C)C)OC | 2.0 |

C15H22N2O (±0.3 kcal/mol)

| isomer | enthalpy above the lowest of these (kcal/mol) |
| --- | --- |
| CCO[C@@H]1C[C@@]2(NCc3ccccn3)CCC[C@@H]12 | 0.0 |
| CCO[C@@H]1C[C@]2(NCc3ccccn3)CCC[C@@H]12 | 22.6 |
| CCO[C@@H]1C[C@]2(NCc3ccccn3)CCC[C@H]12 | 0.3 |

C19H20BNO3 (±1 kcal/mol)

| isomer | enthalpy above the lowest of these (kcal/mol) |
| --- | --- |
| OB(O)[C@@H]1CC[C@H]2O[C@@H](C#Cc3cncc4ccccc34)C[C@@H]2C1 | 40.5 |
| COc1cccc2ccc(CCCc3ccc(B(O)O)nc3)cc12 | 0.0 |

C12H14N6O (±0.3 kcal/mol)

| isomer | enthalpy above the lowest of these (kcal/mol) |
| --- | --- |
| CC(=O)[C@@H]1c2nn[nH]c2CC[C@H]1Cc1nccnn1 | 0.0 |
| CC(=O)[C@@H]1c2nn[nH]c2CC[C@@H]1Cc1nccnn1 | 1.1 |